# Conformers, computed (isolated molecules, atoms numbered as in the SMILES, hydrogens last, from a machine-learned potential, ±0.1 kcal/mol)

## C[C@H]1C[C@@H]1/C=C/Oc1ccccc1

{"conformer": "1", "shape": "C3-C4-C5-C6 147°; C5-C6-O7-C8 -140°; C6-O7-C8-C9 23°", "delta_e_kcal_per_mol": 0.00}
{"conformer": "2", "shape": "C3-C4-C5-C6 28°; C5-C6-O7-C8 147°; C6-O7-C8-C9 158°", "delta_e_kcal_per_mol": 0.57}
{"conformer": "3", "shape": "C3-C4-C5-C6 -95°; C5-C6-O7-C8 148°; C6-O7-C8-C9 -26°", "delta_e_kcal_per_mol": 0.85}
{"conformer": "4", "shape": "C3-C4-C5-C6 145°; C5-C6-O7-C8 5°; C6-O7-C8-C9 -105°", "delta_e_kcal_per_mol": 0.94}
{"conformer": "5", "shape": "C3-C4-C5-C6 -100°; C5-C6-O7-C8 1°; C6-O7-C8-C9 -90°", "delta_e_kcal_per_mol": 1.66}

## C[C@H]1C[C@@H]1/C=C/c1ccc(Cl)cc1

{"conformer": "1", "shape": "C3-C4-C5-C6 146°; C5-C6-C7-C8 -171°", "delta_e_kcal_per_mol": 0.00}
{"conformer": "2", "shape": "C3-C4-C5-C6 18°; C5-C6-C7-C8 -170°", "delta_e_kcal_per_mol": 1.20}
{"conformer": "3", "shape": "C3-C4-C5-C6 11°; C5-C6-C7-C8 169°", "delta_e_kcal_per_mol": 1.34}

## C[C@H]1C[C@@H]1/C=C/c1ccc(N)cc1

{"conformer": "1", "shape": "C3-C4-C5-C6 147°; C5-C6-C7-C8 -173°; C9-C10-N11-H25 26°", "delta_e_kcal_per_mol": 0.00}
{"conformer": "2", "shape": "C3-C4-C5-C6 20°; C5-C6-C7-C8 9°; C9-C10-N11-H25 -27°", "delta_e_kcal_per_mol": 1.06}
{"conformer": "3", "shape": "C3-C4-C5-C6 14°; C5-C6-C7-C8 168°; C9-C10-N11-H25 156°", "delta_e_kcal_per_mol": 1.20}
{"conformer": "4", "shape": "C3-C4-C5-C6 -89°; C5-C6-C7-C8 -174°; C9-C10-N11-H25 156°", "delta_e_kcal_per_mol": 1.35}

## C[C@H]1C[C@@H]1/C=C\c1ccc(N)cc1

{"conformer": "1", "shape": "C3-C4-C5-C6 166°; C5-C6-C7-C8 -147°; C9-C10-N11-H25 155°", "delta_e_kcal_per_mol": 0.00}
{"conformer": "2", "shape": "C3-C4-C5-C6 -119°; C5-C6-C7-C8 149°; C9-C10-N11-H25 -156°", "delta_e_kcal_per_mol": 1.00}
{"conformer": "3", "shape": "C3-C4-C5-C6 47°; C5-C6-C7-C8 -151°; C9-C10-N11-H25 -157°", "delta_e_kcal_per_mol": 1.46}
{"conformer": "4", "shape": "C3-C4-C5-C6 49°; C5-C6-C7-C8 30°; C9-C10-N11-H25 -157°", "delta_e_kcal_per_mol": 1.47}

## C[C@H]1C[C@H]1/C=C/c1ccc([N+](=O)[O-])cc1

{"conformer": "1", "shape": "C3-C4-C5-C6 -146°; C5-C6-C7-C8 9°; C9-C10-N11-O12 179°", "delta_e_kcal_per_mol": 0.00}
{"conformer": "2", "shape": "C3-C4-C5-C6 -15°; C5-C6-C7-C8 171°; C9-C10-N11-O12 3°", "delta_e_kcal_per_mol": 0.85}
{"conformer": "3", "shape": "C3-C4-C5-C6 122°; C5-C6-C7-C8 -13°; C9-C10-N11-O12 0°", "delta_e_kcal_per_mol": 2.54}

## C[C@H]1C[C@H]1/C=C\c1ccc([N+](=O)[O-])cc1

{"conformer": "1", "shape": "C3-C4-C5-C6 -167°; C5-C6-C7-C8 147°; C9-C10-N11-O12 -1°", "delta_e_kcal_per_mol": 0.00}
{"conformer": "2", "shape": "C3-C4-C5-C6 -51°; C5-C6-C7-C8 -29°; C9-C10-N11-O12 -179°", "delta_e_kcal_per_mol": 1.19}
{"conformer": "3", "shape": "C3-C4-C5-C6 -46°; C5-C6-C7-C8 -34°; C9-C10-N11-O12 -1°", "delta_e_kcal_per_mol": 1.20}
{"conformer": "4", "shape": "C3-C4-C5-C6 135°; C5-C6-C7-C8 -151°; C9-C10-N11-O12 -180°", "delta_e_kcal_per_mol": 1.23}